# Conformers of CCO[C@@H]1CCCO1, computed (gas phase, atoms numbered as in the SMILES, hydrogens last, ±0.4 kJ/mol)

| conformer | shape | relative energy (kJ/mol) |
| --- | --- | --- |
| 1 | C1-C2-O3-C4 178°; C2-O3-C4-C5 179° | 0.00 |
| 2 | C1-C2-O3-C4 174°; C2-O3-C4-C5 -179° | 0.78 |
| 3 | C1-C2-O3-C4 -98°; C2-O3-C4-C5 176° | 4.50 |
| 4 | C1-C2-O3-C4 81°; C2-O3-C4-C5 179° | 4.73 |
| 5 | C1-C2-O3-C4 -98°; C2-O3-C4-C5 -179° | 5.50 |